Enthalpies of homolysis, computed (gas phase, 298.15 K, some bonds left out, ±0.02 eV):

C=C(C)C=NOC(=O)COc1ccccc1

bond,radicals formed,enthalpy of homolysis (eV)
N-O,C=C(C)C=[N] + [O]C(=O)COc1ccccc1,2.322
C-O,[CH2]C(=O)ON=CC(=C)C + [O]c1ccccc1,2.590
C-O,C=C(C)C=N[O] + O=[C]COc1ccccc1,3.157
C-C,C=C(C)C=NO[C]=O + [CH2]Oc1ccccc1,3.728
C-H,C=C(C)C=NOC(=O)[CH]Oc1ccccc1 + [H],3.884
C-H,[CH2]C(=C)C=NOC(=O)COc1ccccc1 + [H],3.947
C-O,C=C(C)C=NOC(=O)C[O] + [c]1ccccc1,4.443
C-C,C=[C]C=NOC(=O)COc1ccccc1 + [CH3],4.514
C-C,C=[C]C + [CH]=NOC(=O)COc1ccccc1,4.784
C-H,C=C(C)C=NOC(=O)COc1c[c]ccc1 + [H],4.885
C-H,C=C(C)C=NOC(=O)COc1[c]cccc1 + [H],4.886
C-H,[CH]=C(C)C=NOC(=O)COc1ccccc1 + [H],4.894
C-H,C=C(C)C=NOC(=O)COc1cc[c]cc1 + [H],4.930

N#Cc1nnnn1C=O

bond,radicals formed,enthalpy of homolysis (eV)
C-N,N#CC1=NN=N[N]1 + [CH]=O,4.012
C-H,N#Cc1nnnn1[C]=O + [H],4.301
C-C,[C]#N + O=Cn1[c]nnn1,5.721

CSCC(=O)C=CO

bond,radicals formed,enthalpy of homolysis (eV)
C-S,C[S] + [CH2]C(=O)C=CO,2.907
C-S,[CH3] + O=C(C=CO)C[S],3.267
C-C,[CH2]SC + O=[C]C=CO,3.493
C-H,CS[CH]C(=O)C=CO + [H],3.625
O-H,CSCC(=O)C=C[O] + [H],4.068
C-H,[CH2]SCC(=O)C=CO + [H],4.100
C-C,CSC[C]=O + [CH]=CO,4.685
C-H,CSCC(=O)[C]=CO + [H],5.055
C-O,[CH]=CC(=O)CSC + [OH],5.183

COC(=N)Cc1cccs1

bond,radicals formed,enthalpy of homolysis (eV)
C-O,[CH3] + N=C([O])Cc1cccs1,3.450
C-C,CO[C]=N + [CH2]c1cccs1,3.473
C-H,COC(=N)[CH]c1cccs1 + [H],3.602
C-H,[CH2]OC(=N)Cc1cccs1 + [H],4.306
N-H,COC(=[N])Cc1cccs1 + [H],4.328
C-O,C[O] + N=[C]Cc1cccs1,4.354
C-C,[CH2]C(=N)OC + [c]1cccs1,4.435
C-H,COC(=N)Cc1c[c]cs1 + [H],5.011
C-H,COC(=N)Cc1[c]ccs1 + [H],5.011
C-H,COC(=N)Cc1cc[c]s1 + [H],5.107

O=C=C(CCl)CCc1ccccc1

bond,radicals formed,enthalpy of homolysis (eV)
C-C,[CH2]C(=C=O)CCl + [CH2]c1ccccc1,2.970
C-Cl,[CH2]C(=C=O)CCc1ccccc1 + [Cl],3.168
C-H,O=C=C(CCl)C[CH]c1ccccc1 + [H],3.805
C-C,O=C=[C]CCc1ccccc1 + [CH2]Cl,3.838
C-H,O=C=C([CH]Cl)CCc1ccccc1 + [H],3.880
C-H,O=C=C([CH]Cc1ccccc1)CCl + [H],3.941
C-C,O=C=[C]CCl + [CH2]Cc1ccccc1,4.038
C-C,[CH2]CC(=C=O)CCl + [c]1ccccc1,4.491
C-H,O=C=C(CCl)CCc1[c]cccc1 + [H],4.880
C-H,O=C=C(CCl)CCc1c[c]ccc1 + [H],4.881
C-H,O=C=C(CCl)CCc1cc[c]cc1 + [H],4.894

CCc1cccnc1C(=O)O

bond,radicals formed,enthalpy of homolysis (eV)
C-C,[CH3] + [CH2]c1cccnc1C(=O)O,3.404
C-H,C[CH]c1cccnc1C(=O)O + [H],3.822
C-C,CCc1[c]nccc1 + O=[C]O,4.406
C-H,[CH2]Cc1cccnc1C(=O)O + [H],4.425
C-C,[CH2]C + O=C(O)c1[c]cccn1,4.549
C-H,CCc1cc[c]nc1C(=O)O + [H],4.732
C-O,CCc1cccnc1[C]=O + [OH],4.880
C-H,CCc1[c]ccnc1C(=O)O + [H],4.882
O-H,CCc1cccnc1C([O])=O + [H],4.883
C-H,CCc1c[c]cnc1C(=O)O + [H],4.936

C#CCC(=O)C=CC

bond,radicals formed,enthalpy of homolysis (eV)
C-C,C#C[CH2] + CC=C[C]=O,3.054
C-H,C#CCC(=O)C=C[CH2] + [H],3.657
C-H,C#C[CH]C(=O)C=CC + [H],3.689
C-C,C#CC[C]=O + [CH]=CC,4.245
C-C,[CH]=CC(=O)CC#C + [CH3],4.454
C-H,C#CCC(=O)C=[C]C + [H],4.676
C-H,C#CCC(=O)[C]=CC + [H],4.745
C-C,[C]#C + [CH2]C(=O)C=CC,5.096
C-H,[C]#CCC(=O)C=CC + [H],5.788

Sc1ccc2nc(Cl)[nH]c2c1

bond,radicals formed,enthalpy of homolysis (eV)
S-H,[S]c1ccc2nc(Cl)[nH]c2c1 + [H],3.416
C-S,[SH] + Clc1nc2cc[c]cc2[nH]1,3.799
N-H,Sc1ccc2c(c1)[N]C(Cl)=N2 + [H],4.059
C-Cl,Sc1ccc2n[c][nH]c2c1 + [Cl],4.279
C-H,Sc1[c]cc2nc(Cl)[nH]c2c1 + [H],4.912
C-H,Sc1[c]c2[nH]c(Cl)nc2cc1 + [H],4.947
C-H,Sc1c[c]c2nc(Cl)[nH]c2c1 + [H],4.979